**Calculated conformers (isolated molecules, atoms numbered as in the SMILES, hydrogens last, ±0.4 kJ/mol)**

COc1ccc([C@@H](F)Cc2ccncc2)cc1

| conformer | shape | ΔE (kJ/mol) |
| --- | --- | --- |
| 1 | C1-O2-C3-C4 2°; C5-C6-C7-F8 140°; C6-C7-C9-C10 63°; C7-C9-C10-C11 84° | 0.00 |
| 2 | C1-O2-C3-C4 -178°; C5-C6-C7-F8 142°; C6-C7-C9-C10 65°; C7-C9-C10-C11 88° | 0.88 |
| 3 | C1-O2-C3-C4 2°; C5-C6-C7-F8 -25°; C6-C7-C9-C10 -56°; C7-C9-C10-C11 94° | 1.00 |
| 4 | C1-O2-C3-C4 -180°; C5-C6-C7-F8 -29°; C6-C7-C9-C10 -56°; C7-C9-C10-C11 93° | 2.05 |
| 5 | C1-O2-C3-C4 -1°; C5-C6-C7-F8 -37°; C6-C7-C9-C10 176°; C7-C9-C10-C11 -95° | 4.60 |

COc1ccc(C[C@@H](F)B(O)O)cc1

| conformer | shape | ΔE (kJ/mol) |
| --- | --- | --- |
| 1 | C1-O2-C3-C4 0°; C5-C6-C7-C8 83°; C6-C7-C8-F9 -67°; C7-C8-B10-O11 61°; C8-B10-O11-H23 -180° | 0.00 |
| 2 | C1-O2-C3-C4 0°; C5-C6-C7-C8 -94°; C6-C7-C8-F9 64°; C7-C8-B10-O11 59°; C8-B10-O11-H23 180° | 3.94 |
| 3 | C1-O2-C3-C4 180°; C5-C6-C7-C8 -82°; C6-C7-C8-F9 65°; C7-C8-B10-O11 60°; C8-B10-O11-H23 180° | 4.04 |
| 4 | C1-O2-C3-C4 179°; C5-C6-C7-C8 105°; C6-C7-C8-F9 170°; C7-C8-B10-O11 -123°; C8-B10-O11-H23 0° | 7.40 |
| 5 | C1-O2-C3-C4 -178°; C5-C6-C7-C8 85°; C6-C7-C8-F9 -65°; C7-C8-B10-O11 66°; C8-B10-O11-H23 2° | 13.72 |

COc1ccc(C[C@@H](F)C#N)cc1

| conformer | shape | ΔE (kJ/mol) |
| --- | --- | --- |
| 1 | C1-O2-C3-C4 -1°; C5-C6-C7-C8 90°; C6-C7-C8-F9 174° | 0.00 |
| 2 | C1-O2-C3-C4 180°; C5-C6-C7-C8 88°; C6-C7-C8-F9 174° | 0.90 |
| 3 | C1-O2-C3-C4 -178°; C5-C6-C7-C8 98°; C6-C7-C8-F9 65° | 2.69 |
| 4 | C1-O2-C3-C4 -180°; C5-C6-C7-C8 -92°; C6-C7-C8-F9 -62° | 3.16 |
| 5 | C1-O2-C3-C4 -179°; C5-C6-C7-C8 165°; C6-C7-C8-F9 178° | 10.92 |